# Conformers, computed (isolated molecules, atoms numbered as in the SMILES, hydrogens last, ±0.1 kcal/mol)

## CP(C)CC(=O)/C=C(/O)c1ccc(Cl)cc1

{"conformer": "1", "shape": "C1-P2-C4-C5 -83°; P2-C4-C5-O6 63°; C4-C5-C7-C8 23°; C7-C8-O9-H26 7°; C7-C8-C10-C11 46°", "delta_e_kcal_per_mol": 0.00}
{"conformer": "2", "shape": "C1-P2-C4-C5 45°; P2-C4-C5-O6 82°; C4-C5-C7-C8 -174°; C7-C8-O9-H26 171°; C7-C8-C10-C11 -55°", "delta_e_kcal_per_mol": 0.14}
{"conformer": "3", "shape": "C1-P2-C4-C5 -168°; P2-C4-C5-O6 102°; C4-C5-C7-C8 166°; C7-C8-O9-H26 -172°; C7-C8-C10-C11 54°", "delta_e_kcal_per_mol": 0.35}
{"conformer": "4", "shape": "C1-P2-C4-C5 -73°; P2-C4-C5-O6 97°; C4-C5-C7-C8 176°; C7-C8-O9-H26 169°; C7-C8-C10-C11 130°", "delta_e_kcal_per_mol": 0.39}
{"conformer": "5", "shape": "C1-P2-C4-C5 -174°; P2-C4-C5-O6 96°; C4-C5-C7-C8 -177°; C7-C8-O9-H26 171°; C7-C8-C10-C11 129°", "delta_e_kcal_per_mol": 0.39}

## COC(CO)(OC)[S@@](C)=O

{"conformer": "1", "shape": "C1-O2-C3-C4 48°; O2-C3-C4-O5 43°; C3-C4-O5-H16 58°; O2-C3-O6-C7 -44°; O2-C3-S8-C9 164°; hydrogen bond O5-H···O10 1.90 Å", "delta_e_kcal_per_mol": 0.00}
{"conformer": "2", "shape": "C1-O2-C3-C4 -178°; O2-C3-C4-O5 -169°; C3-C4-O5-H16 -64°; O2-C3-O6-C7 72°; O2-C3-S8-C9 106°; hydrogen bond O5-H···O10 1.92 Å", "delta_e_kcal_per_mol": 0.47}
{"conformer": "3", "shape": "C1-O2-C3-C4 -40°; O2-C3-C4-O5 -167°; C3-C4-O5-H16 -56°; O2-C3-O6-C7 76°; O2-C3-S8-C9 81°; hydrogen bond O5-H···O10 1.93 Å", "delta_e_kcal_per_mol": 1.85}
{"conformer": "4", "shape": "C1-O2-C3-C4 -61°; O2-C3-C4-O5 -165°; C3-C4-O5-H16 20°; O2-C3-O6-C7 59°; O2-C3-S8-C9 70°; hydrogen bond O5-H···O10 1.87 Å", "delta_e_kcal_per_mol": 1.90}
{"conformer": "5", "shape": "C1-O2-C3-C4 75°; O2-C3-C4-O5 171°; C3-C4-O5-H16 -46°; O2-C3-O6-C7 163°; O2-C3-S8-C9 76°; hydrogen bond O5-H···O10 1.89 Å", "delta_e_kcal_per_mol": 3.24}

## C/N=C(/C)OC(F)(F)F

{"conformer": "1", "shape": "N2-C3-O5-C6 -160°; C3-O5-C6-F7 174°", "delta_e_kcal_per_mol": 0.00}
{"conformer": "2", "shape": "N2-C3-O5-C6 -179°; C3-O5-C6-F7 60°", "delta_e_kcal_per_mol": 0.12}
{"conformer": "3", "shape": "N2-C3-O5-C6 -176°; C3-O5-C6-F7 61°", "delta_e_kcal_per_mol": 0.30}